# Geometry, calculated (gas phase, Å, at the energy minimum)

26
C8H13NO4
H 0.497 1.305 1.275
N 0.954 -0.724 1.083
C 1.457 0.953 -0.625
C -1.968 1.183 -1.702
C 0.062 -1.422 0.289
O -0.594 -2.351 0.708
H 0.356 0.662 -2.471
C 0.263 0.452 -1.407
H -2.782 2.905 -0.747
H 2.348 0.446 -1.000
H -3.404 1.372 -0.152
H 1.409 -2.161 3.921
H 1.589 2.024 -0.776
H 2.608 -1.930 2.621
C 0.073 -1.034 -1.176
H -3.935 1.974 -1.740
C 1.285 0.676 0.856
H 2.207 0.881 1.396
C 1.552 -2.080 2.848
H 1.178 -2.975 2.354
O -0.881 1.170 -0.901
O -1.995 0.669 -2.789
C -3.103 1.910 -1.049
H 0.889 -1.576 -1.659
O 0.792 -0.942 2.455
H -0.857 -1.386 -1.613

Structure: CON1CC[C@H](OC(C)=O)CC1=O

24
C7H13NO2S
H -0.418 1.433 -2.196
H -1.934 1.243 -0.298
C -2.820 -2.318 0.964
N -1.353 -0.684 0.266
S 2.338 1.363 -1.447
H 1.741 -0.046 1.220
C -0.231 -0.738 1.069
C 1.050 -0.261 0.409
H -3.786 -2.416 1.450
C -0.259 0.605 -1.505
C -1.552 0.328 -0.761
C 0.849 0.931 -0.516
H -2.868 -2.717 -0.049
H 2.953 2.676 0.478
C 3.417 1.878 -0.100
O -0.247 -1.227 2.178
H 3.675 1.046 0.550
H 1.462 -1.094 -0.166
H -2.315 -0.047 -1.440
H 4.326 2.259 -0.559
H 0.029 -0.270 -2.092
H -2.058 -2.834 1.544
O -2.557 -0.918 0.934
H 0.558 1.808 0.069

Structure: CON1CC[C@H](SC)CC1=O

22
C6H10N2O4
H 1.695 0.754 0.414
H 1.802 -3.732 0.330
H -2.260 0.072 -0.621
O -0.155 1.694 2.038
C -0.933 1.658 -0.170
H 0.058 -3.418 0.153
H -2.354 0.577 1.061
C -1.669 0.399 0.236
C 0.239 1.335 -1.085
H 1.184 -3.004 -1.176
O -1.190 -1.634 1.388
H 1.914 -0.011 -1.160
O 1.303 -1.800 0.509
C -0.789 -0.770 0.644
H -1.594 2.390 -0.626
C 1.168 0.322 -0.442
H 0.788 2.243 -1.327
O -0.140 3.554 0.917
C 1.057 -3.066 -0.095
H -0.170 0.927 -2.010
N -0.376 2.362 1.040
N 0.422 -0.852 -0.018

Structure: CON1CC[C@H]([N+](=O)[O-])CC1=O

20
C6H11NO2
H 1.290 -2.515 -0.527
N 0.110 0.638 -0.306
H 1.158 -0.337 -1.785
C 1.044 -0.406 -0.705
H -1.053 -0.582 2.532
C 0.530 -1.771 -0.291
H 2.020 -0.209 -0.252
O 0.597 1.885 -0.706
H -1.820 -1.036 1.019
H -0.144 -2.751 1.518
C -0.403 2.565 -1.457
C -0.551 0.646 0.908
H -0.681 1.982 -2.336
H -1.276 2.759 -0.838
H 1.099 -1.536 1.765
H 0.054 3.503 -1.760
O -0.935 1.672 1.429
C -0.874 -0.724 1.469
H -0.363 -2.015 -0.869
C 0.198 -1.769 1.192

Structure: CON1CCCCC1=O

23
C7H10N2O3S
H -0.656 -1.642 0.874
C -1.044 -1.001 0.081
H -1.500 -1.635 -0.677
N -1.484 0.950 1.519
H 1.321 -0.101 1.249
C -2.091 -0.055 0.627
H -0.266 0.461 -1.304
O 0.499 -1.972 -2.363
C 2.460 -0.303 -2.039
C -0.155 1.382 1.479
O 1.850 -2.119 -0.280
H 3.019 0.211 -1.263
H 1.987 0.392 -2.727
H -2.834 -0.598 1.207
H -2.604 0.460 -0.187
H 3.112 -0.982 -2.583
N -3.128 2.202 2.936
C 0.102 -0.191 -0.508
S 1.228 -1.333 -1.307
O 0.216 2.311 2.149
C 0.788 0.595 0.597
H 1.513 1.314 0.222
C -2.334 1.653 2.295

Structure: CS(=O)(=O)[C@H]1CCN(C#N)C(=O)C1

24
C7H11NO4S
H -0.050 0.569 1.865
H 1.533 -1.264 2.280
C 0.209 0.616 -0.261
H -0.258 -4.012 0.838
H 0.998 0.446 -0.998
H -1.678 1.918 -2.255
O 0.963 3.106 -0.272
C -0.982 -0.299 -0.483
O 1.433 -3.637 1.910
O -1.493 -2.613 -0.478
H -1.308 -0.334 -1.520
C -0.759 -1.740 -0.071
C 1.275 -1.018 1.253
C 0.499 -3.323 1.213
H 0.026 2.189 -2.768
H -1.824 0.064 0.113
C -0.774 2.500 -2.102
H -0.983 3.559 -2.236
O -1.365 2.585 0.428
N 0.287 -2.006 0.809
S -0.239 2.341 -0.427
H 2.182 -1.136 0.658
H 1.558 1.094 1.361
C 0.751 0.397 1.144

Structure: CS(=O)(=O)[C@H]1CCN(C=O)C(=O)C1